Heats of reaction, computed (isolated molecules, 298.15 K, machine-learned potential, ±3 kJ/mol)

reaction: type | heat of reaction (kJ/mol) | ΔG (kJ/mol) | log10 K
C=C(C)C1C=CC2=CC=CC21 + 1,3-butadiene, C=CC=C → CC1(C2C=CC3=CC=CC32)CC=CCC1: Diels-Alder reaction with 1,3-butadiene | -159 | -95 | 16.6
CC(=O)c1cnccc1S + chlorine, ClCl → O=C(CCl)c1cnccc1S + hydrogen chloride, Cl: chlorination of a saturated carbon | -98 | -95 | 16.6